Computed conformers (isolated molecules, atoms numbered as in the SMILES, hydrogens last, ±0.1 kcal/mol):

**C=CN(O)[C@@H]1C[C@@](C)(Br)C1**

conformer: shape | relative energy (kcal/mol)
- 1: C1-C2-N3-O4 12°; C2-N3-O4-H14 -111°; C2-N3-C5-C6 -75° | 0.00
- 2: C1-C2-N3-O4 -14°; C2-N3-O4-H14 117°; C2-N3-C5-C6 -64° | 1.03
- 3: C1-C2-N3-O4 -143°; C2-N3-O4-H14 -120°; C2-N3-C5-C6 -70° | 1.11
- 4: C1-C2-N3-O4 -14°; C2-N3-O4-H14 115°; C2-N3-C5-C6 -71° | 1.52
- 5: C1-C2-N3-O4 137°; C2-N3-O4-H14 125°; C2-N3-C5-C6 -78° | 1.98

**C=CN(O)C[Si@](C)(c1n[nH]cc1S(C)(=O)=O)[C@H](S)CC**

- 1: C1-C2-N3-O4 -142°; C2-N3-O4-H24 -121°; C2-N3-C5-Si6 175°; N3-C5-Si6-C7 73°; C5-Si6-C8-N9 -79°; hydrogen bond O4-H···O16 1.87 Å | 0.00
- 2: C1-C2-N3-O4 142°; C2-N3-O4-H24 123°; C2-N3-C5-Si6 -175°; N3-C5-Si6-C7 48°; C5-Si6-C8-N9 -76°; hydrogen bond O4-H···O15 1.93 Å | 1.07
- 3: C1-C2-N3-O4 138°; C2-N3-O4-H24 151°; C2-N3-C5-Si6 -88°; N3-C5-Si6-C7 31°; C5-Si6-C8-N9 -146°; hydrogen bond O4-H···O16 1.87 Å | 2.08
- 4: C1-C2-N3-O4 14°; C2-N3-O4-H24 -110°; C2-N3-C5-Si6 162°; N3-C5-Si6-C7 48°; C5-Si6-C8-N9 -180° | 4.79
- 5: C1-C2-N3-O4 156°; C2-N3-O4-H24 120°; C2-N3-C5-Si6 -144°; N3-C5-Si6-C7 -43°; C5-Si6-C8-N9 -11° | 5.11

**C=CN(O)C[Si@](C)(c1n[nH]cc1S(C)(=O)=O)[C@@H](S)CC**

- 1: C1-C2-N3-O4 144°; C2-N3-O4-H24 122°; C2-N3-C5-Si6 -172°; N3-C5-Si6-C7 173°; C5-Si6-C8-N9 89°; hydrogen bond O4-H···O16 1.82 Å | 0.00
- 2: C1-C2-N3-O4 144°; C2-N3-O4-H24 114°; C2-N3-C5-Si6 -85°; N3-C5-Si6-C7 109°; C5-Si6-C8-N9 125°; hydrogen bond O4-H···O15 2.10 Å | 2.42
- 3: C1-C2-N3-O4 -11°; C2-N3-O4-H24 -70°; C2-N3-C5-Si6 -170°; N3-C5-Si6-C7 0°; C5-Si6-C8-N9 -126°; hydrogen bond O4-H···O15 1.96 Å | 3.75
- 4: C1-C2-N3-O4 148°; C2-N3-O4-H24 143°; C2-N3-C5-Si6 -160°; N3-C5-Si6-C7 127°; C5-Si6-C8-N9 -88°; hydrogen bond O4-H···N9 2.14 Å | 6.13
- 5: C1-C2-N3-O4 144°; C2-N3-O4-H24 137°; C2-N3-C5-Si6 -91°; N3-C5-Si6-C7 25°; C5-Si6-C8-N9 -121°; hydrogen bond O4-H···O16 1.92 Å | 6.52

**C=CN(O)c1cn(Cc2cc([N+](=O)[O-])cnn2)nc1C=O**

- 1: C1-C2-N3-O4 -9°; C2-N3-O4-H25 146°; C2-N3-C5-C6 3°; C6-N7-C8-C9 -85°; N7-C8-C9-C10 -61°; hydrogen bond O4-H···O21 1.87 Å | 0.00
- 2: C1-C2-N3-O4 8°; C2-N3-O4-H25 -146°; C2-N3-C5-C6 -3°; C6-N7-C8-C9 86°; N7-C8-C9-C10 64°; hydrogen bond O4-H···O21 1.87 Å | 0.01
- 3: C1-C2-N3-O4 8°; C2-N3-O4-H25 -146°; C2-N3-C5-C6 -2°; C6-N7-C8-C9 -83°; N7-C8-C9-C10 -63°; hydrogen bond O4-H···O21 1.86 Å | 0.02
- 4: C1-C2-N3-O4 169°; C2-N3-O4-H25 138°; C2-N3-C5-C6 8°; C6-N7-C8-C9 -87°; N7-C8-C9-C10 -62°; hydrogen bond O4-H···O21 1.86 Å | 1.54